Geometry of CN(C)C[C@@H](C=O)CC(=O)O, C7H13NO3, calculated (gas phase, Å, at the energy minimum)

24
CN(C)C[C@@H](C=O)CC(=O)O
H 0.271 -1.759 -1.295
H -3.000 -0.092 -1.742
H 1.389 2.367 -1.254
H 1.333 -0.029 -0.708
C -0.780 -1.571 -1.505
C -2.775 -0.521 -0.753
H -3.252 -1.497 -0.689
H 0.254 -0.794 1.480
O 3.175 -0.273 1.024
H -1.290 1.315 0.069
O 2.366 -0.282 3.110
C -0.710 0.642 -0.567
H 3.296 -0.479 3.277
H -3.208 0.126 0.009
C 0.734 0.616 -0.060
C 2.243 -0.148 1.777
C 0.825 0.130 1.370
C 1.314 2.001 -0.215
H -0.731 1.061 -1.588
H -1.305 -2.523 -1.455
H 0.402 0.856 2.062
H -0.866 -1.181 -2.531
O 1.662 2.697 0.707
N -1.348 -0.663 -0.524

Rotational constants (GHz): 1.640, 0.623, 0.537